# Proton affinities, computed (gas phase, 298.15 K, machine-learned potential, ±0.5 kcal/mol)

## FC(F)(F)c1cc(S)n[nH]1

ion formed: atom | proton affinity (kcal/mol)
FC(F)(F)c1cc(S)[nH+][nH]1: N | 204.1
FC(F)(F)c1cc([SH2+])n[nH]1: S | 180.8

## FC(F)(F)c1cc[nH]n1

FC(F)(F)c1cc[nH][nH+]1: N | 202.2

## FC(F)(F)c1ccc(-c2cc[nH]n2)cc1

FC(F)(F)c1ccc(-c2cc[nH][nH+]2)cc1: N | 212.8

## FC(F)(F)c1ccc(-c2ccn[nH]2)cc1

FC(F)(F)c1ccc(-c2cc[nH+][nH]2)cc1: N | 214.9

## FC(F)(F)c1ccn[nH]1

FC(F)(F)c1cc[nH+][nH]1: N | 203.6

## FC(F)c1cc(Cl)n[nH]1

FC(F)c1cc(Cl)[nH+][nH]1: N | 203.5

## FC(F)c1ccn[nH]1

FC(F)c1cc[nH+][nH]1: N | 208.0

## Fc1cc(Br)[nH]n1

Fc1cc(Br)[nH][nH+]1: N | 202.0